Calculated electron affinities of radicals (gas phase, 298.15 K, from a machine-learned potential, ±2 kJ/mol)

{"radical": "CC[N]S(=O)(=O)CNC(C)=O", "anion": "CC[N-]S(=O)(=O)CNC(C)=O", "electron_affinity_kj_per_mol": 318.2}
{"radical": "CCNS(=O)(=O)[CH]NC(C)=O", "anion": "CCNS(=O)(=O)[CH-]NC(C)=O", "electron_affinity_kj_per_mol": 192.3}
{"radical": "CCNS(=O)(=O)C[N]C(C)=O", "anion": "CCNS(=O)(=O)C[N-]C(C)=O", "electron_affinity_kj_per_mol": 351.9}
{"radical": "[CH2]C(=O)NCS(=O)(=O)NCC", "anion": "[CH2-]C(=O)NCS(=O)(=O)NCC", "electron_affinity_kj_per_mol": 226.8}
{"radical": "CC[N]S(=O)(=O)CS(C)(=O)=O", "anion": "CC[N-]S(=O)(=O)CS(C)(=O)=O", "electron_affinity_kj_per_mol": 345.9}
{"radical": "CCNS(=O)(=O)[CH]S(C)(=O)=O", "anion": "CCNS(=O)(=O)[CH-]S(C)(=O)=O", "electron_affinity_kj_per_mol": 334.5}
{"radical": "[CH2]S(=O)(=O)CS(=O)(=O)NCC", "anion": "[CH2-]S(=O)(=O)CS(=O)(=O)NCC", "electron_affinity_kj_per_mol": 274.8}
{"radical": "CC[N]S(=O)(=O)CSC", "anion": "CC[N-]S(=O)(=O)CSC", "electron_affinity_kj_per_mol": 294.0}
{"radical": "CCNS(=O)(=O)[CH]SC", "anion": "CCNS(=O)(=O)[CH-]SC", "electron_affinity_kj_per_mol": 214.3}